## Heats of reaction, calculated (isolated molecules, 298.15 K, ±0.02 eV)

| reaction | type | reaction enthalpy (eV) |
| --- | --- | --- |
| N#CCNCC1CC1 + [H][H] = CCCCNCC#N | opening of the three-membered ring with hydrogen | -1.514 |
| N#CCNCC1CC1 + ClCl = N#CCNCC1CC1Cl + Cl | chlorination of a saturated carbon | -1.215 |
| N#CCNCC1CC1 + C = C#N + CCNCC1CC1 | exchange of groups with methane | 0.373 |
| N#CCNCC1CC1 + ClCl = N#CCNCC1(Cl)CC1 + Cl | chlorination of a saturated carbon | -1.270 |
| N#CCNCC1CC1 + C = CC#N + CNCC1CC1 | exchange of groups with methane | 0.105 |
| N#CCNCC1CC1 + [H][H] = CC(C)CNCC#N | opening of the three-membered ring with hydrogen | -1.611 |
| N#CCNCC1CC1 + O = NC(=O)CNCC1CC1 | addition of water to the C≡N bond | -0.864 |